Distorted molecules, calculated forces (eV/Å, ±0.009) and positions (Å). Atoms in the order of the SMILES, hydrogens last

# NCc1ccc(OC(F)(F)F)o1

Energy above the relaxed shape: 1.487 eV

N1: force (4.417, -1.352, -2.840); at (-0.968, 1.961, -2.347)
C2: force (-3.481, 3.691, 4.751); at (-0.615, 0.423, -2.332)
C3: force (1.125, -0.135, -2.257); at (0.095, 0.076, -1.065)
C4: force (0.671, -1.280, 0.001); at (1.353, -0.434, -0.961)
C5: force (2.814, 0.029, 1.361); at (1.515, -0.678, 0.443)
C6: force (1.534, -2.291, 6.764); at (0.443, -0.085, 0.977)
O7: force (1.257, 0.334, -2.060); at (0.006, 0.070, 2.354)
C8: force (0.420, -1.665, -0.764); at (-0.521, -0.971, 2.998)
F9: force (-0.246, 0.194, 1.123); at (-0.864, -0.559, 4.171)
F10: force (1.006, 0.137, 0.149); at (-1.627, -1.479, 2.399)
F11: force (-1.206, 1.054, -0.354); at (0.389, -2.003, 3.150)
O12: force (-3.477, 1.883, -5.058); at (-0.442, 0.280, 0.196)
H13: force (-1.051, 0.441, 2.096); at (-1.493, 2.212, -1.578)
H14: force (-2.611, -1.099, 0.155); at (0.000, 2.472, -2.312)
H15: force (1.912, -0.873, -2.469); at (-0.165, 0.195, -3.203)
H16: force (-0.314, -0.234, -0.401); at (-1.585, -0.051, -2.273)
H17: force (-1.420, 0.684, 0.858); at (2.102, -0.766, -1.738)
H18: force (-1.351, 0.482, -1.054); at (2.401, -1.052, 1.038)

Bond to hydrogen, length, relaxed length, force on H away from its neighbour:
N1–H13 0.964 1.011 2.358
N1–H14 1.095 1.013 -2.816
C2–H15 1.007 1.089 3.189
C2–H16 1.081 1.090 0.362
C4–H17 1.129 1.075 -1.733
C5–H18 1.131 1.075 -1.772

# CC(C)[C@H](Cc1ccc(C#N)cc1)C(=O)O

Energy above the relaxed shape: 0.566 eV

C1: force (1.123, -0.306, -1.229); at (0.349, 1.606, 3.264)
C2: force (-0.175, -2.190, -0.661); at (-0.553, 1.649, 2.039)
C3: force (0.772, 1.862, 2.119); at (-0.692, 2.999, 1.430)
C4: force (0.261, 0.299, -0.804); at (-0.025, 0.638, 0.966)
C5: force (-0.214, 1.550, 0.259); at (-0.914, 0.531, -0.309)
C6: force (0.268, -0.219, 0.592); at (-0.432, -0.441, -1.332)
C7: force (-0.063, -1.658, -0.841); at (-0.909, -1.736, -1.356)
C8: force (0.714, 1.842, -0.670); at (-0.417, -2.711, -2.250)
C9: force (-1.893, -2.345, 1.455); at (0.612, -2.274, -3.160)
C10: force (1.556, -2.213, -2.537); at (1.121, -3.230, -4.074)
N11: force (-1.232, 2.014, 2.047); at (1.572, -4.014, -4.848)
C12: force (1.183, 0.043, -1.320); at (1.113, -1.015, -3.070)
C13: force (0.238, 3.061, 0.757); at (0.609, -0.137, -2.182)
C14: force (-0.815, -1.787, 1.571); at (0.129, -0.731, 1.532)
O15: force (1.355, 1.260, -0.964); at (-0.790, -1.426, 1.978)
O16: force (-0.594, 1.403, -0.709); at (1.416, -1.175, 1.599)
H17: force (-0.082, 0.344, -0.122); at (0.448, 0.597, 3.685)
H18: force (-0.577, 0.758, 1.124); at (-0.006, 2.270, 3.996)
H19: force (-0.407, -0.352, 0.169); at (1.356, 1.978, 2.979)
H20: force (-0.047, 0.303, 0.135); at (-1.530, 1.230, 2.306)
H21: force (-0.284, -0.107, 0.012); at (0.281, 3.373, 1.074)
H22: force (-0.860, -0.163, -1.085); at (-1.409, 3.096, 0.670)
H23: force (0.418, -0.577, -0.803); at (-1.030, 3.712, 2.240)
H24: force (0.199, 0.076, 0.170); at (0.956, 0.962, 0.620)
H25: force (-0.438, -0.192, -0.017); at (-1.903, 0.270, 0.034)
H26: force (0.145, -0.998, 0.284); at (-0.989, 1.564, -0.748)
H27: force (-0.469, 0.004, 0.541); at (-1.695, -2.044, -0.707)
H28: force (0.148, 0.137, 0.146); at (-0.844, -3.704, -2.330)
H29: force (0.156, 0.205, -0.046); at (1.905, -0.745, -3.745)
H30: force (-0.335, -1.037, -0.022); at (1.019, 0.905, -2.156)
H31: force (-0.050, -1.016, 0.450); at (1.366, -2.043, 1.970)

Bond to hydrogen, length, relaxed length, force on H away from its neighbour:
C1–H17 1.098 1.090 -0.370
C1–H18 1.050 1.088 1.458
C1–H19 1.111 1.092 -0.530
C2–H20 1.096 1.093 -0.041
C3–H21 1.102 1.093 -0.291
C3–H22 1.049 1.088 1.358
C3–H23 1.131 1.090 -1.064
C4–H24 1.090 1.093 0.148
C5–H25 1.079 1.090 0.443
C5–H26 1.125 1.090 -1.037
C7–H27 1.065 1.081 0.675
C8–H28 1.084 1.081 -0.195
C12–H29 1.075 1.080 0.195
C13–H30 1.120 1.084 -1.088
O16–H31 0.945 0.966 1.112

# O=[N+]([O-])c1ccc(/C=C\C=C\B(O)O)cc1

Energy above the relaxed shape: 1.832 eV

O1: force (-0.426, 1.147, 1.732); at (1.567, -5.252, 0.338)
N2: force (-0.538, -0.851, 3.561); at (1.336, -4.281, 1.045)
O3: force (1.059, 0.240, -6.201); at (1.069, -4.343, 2.610)
C4: force (-0.116, -0.435, 0.958); at (1.300, -2.965, 0.400)
C5: force (0.028, -0.063, -0.103); at (1.550, -2.878, -0.962)
C6: force (0.010, -0.056, -0.022); at (1.519, -1.629, -1.559)
C7: force (-0.009, 0.061, -0.013); at (1.224, -0.477, -0.818)
C8: force (-0.010, -0.045, 0.026); at (1.203, 0.822, -1.504)
C9: force (0.003, 0.021, -0.001); at (0.359, 1.848, -1.276)
C10: force (0.008, 0.005, -0.007); at (-0.769, 1.856, -0.363)
C11: force (0.002, 0.031, -0.017); at (-1.504, 2.954, -0.101)
B12: force (-0.025, 0.032, 0.011); at (-2.721, 2.915, 0.868)
O13: force (0.018, -0.019, -0.011); at (-3.017, 1.746, 1.499)
O14: force (0.017, -0.027, -0.006); at (-3.515, 4.000, 1.125)
C15: force (0.007, -0.103, 0.026); at (1.000, -0.603, 0.558)
C16: force (-0.031, 0.171, 0.041); at (1.034, -1.847, 1.174)
H17: force (0.012, -0.001, -0.055); at (1.762, -3.773, -1.524)
H18: force (-0.003, -0.013, 0.029); at (1.714, -1.540, -2.620)
H19: force (0.015, 0.002, -0.023); at (1.939, 0.942, -2.289)
H20: force (-0.003, -0.008, 0.005); at (0.504, 2.752, -1.857)
H21: force (-0.007, -0.012, 0.012); at (-1.049, 0.924, 0.110)
H22: force (-0.005, -0.026, 0.011); at (-1.215, 3.882, -0.591)
H23: force (-0.015, 0.004, 0.011); at (-3.786, 1.830, 2.066)
H24: force (0.004, 0.009, -0.003); at (-3.253, 4.785, 0.645)
H25: force (-0.002, 0.015, 0.016); at (0.825, 0.278, 1.155)
H26: force (0.006, -0.079, 0.023); at (0.867, -1.958, 2.233)

Bond to hydrogen, length, relaxed length, force on H away from its neighbour:
C5–H17 1.078 1.078 0.032
C6–H18 1.082 1.082 -0.030
C8–H19 1.083 1.083 0.027
C9–H20 1.084 1.084 -0.010
C10–H21 1.082 1.082 0.017
C11–H22 1.088 1.088 -0.028
O13–H23 0.959 0.959 0.019
O14–H24 0.957 0.957 0.010
C15–H25 1.079 1.079 0.021
C16–H26 1.078 1.078 0.030

# CSCOC(=S)CBr

Energy above the relaxed shape: 0.985 eV

C1: force (-0.679, 3.594, -0.128); at (2.130, 1.225, -0.504)
S2: force (0.096, 0.237, 0.183); at (1.045, 0.486, -1.740)
C3: force (-0.038, -0.085, -0.013); at (-0.522, 0.951, -1.022)
O4: force (0.010, 0.013, 0.005); at (-0.795, 0.260, 0.206)
C5: force (-0.018, -0.014, -0.023); at (-1.229, -0.999, 0.144)
S6: force (0.010, 0.009, 0.005); at (-1.667, -1.818, -1.189)
C7: force (-0.004, 0.015, 0.015); at (-1.276, -1.584, 1.521)
Br8: force (0.014, 0.004, 0.001); at (0.539, -1.930, 2.133)
H9: force (-0.007, 0.280, -0.018); at (3.150, 1.015, -0.817)
H10: force (0.657, -4.375, -0.083); at (1.942, 2.626, -0.445)
H11: force (-0.093, 0.303, 0.065); at (1.957, 0.775, 0.470)
H12: force (0.003, -0.011, 0.002); at (-1.300, 0.736, -1.750)
H13: force (0.051, 0.035, -0.004); at (-0.521, 2.000, -0.744)
H14: force (0.000, -0.004, -0.003); at (-1.794, -2.533, 1.521)
H15: force (-0.003, -0.001, -0.005); at (-1.704, -0.884, 2.231)

Bond to hydrogen, length, relaxed length, force on H away from its neighbour:
C1–H9 1.087 1.087 -0.055
C1–H10 1.415 1.089 -4.423
C1–H11 1.087 1.087 -0.052
C3–H12 1.087 1.087 -0.001
C3–H13 1.085 1.085 0.033
C7–H14 1.081 1.081 0.004
C7–H15 1.085 1.085 -0.003

# OC/C=C(/CF)C1CC1

Energy above the relaxed shape: 0.637 eV

O1: force (0.302, -0.129, -0.020); at (2.526, -0.553, -2.172)
C2: force (-0.840, 0.805, -1.223); at (1.456, -0.937, -1.316)
C3: force (1.599, -2.761, 10.125); at (0.324, 0.115, -1.478)
C4: force (0.589, -0.232, -3.023); at (-0.307, 0.595, -0.317)
C5: force (-0.092, 0.010, 0.205); at (-1.340, 1.650, -0.556)
F6: force (-0.017, 0.095, 0.023); at (-0.990, 2.807, 0.138)
C7: force (0.192, -0.154, -0.314); at (-0.104, 0.225, 1.112)
C8: force (0.019, -0.045, 0.026); at (-0.001, -1.204, 1.564)
C9: force (-0.050, -0.013, -0.030); at (-1.243, -0.416, 1.864)
H10: force (-0.018, -0.022, 0.011); at (2.853, 0.296, -1.868)
H11: force (0.065, -0.040, 0.029); at (1.112, -1.897, -1.704)
H12: force (-0.282, 0.297, 0.010); at (1.809, -1.092, -0.297)
H13: force (-1.451, 2.094, -5.797); at (0.109, 0.425, -2.356)
H14: force (-0.015, 0.006, 0.012); at (-1.415, 1.905, -1.611)
H15: force (-0.024, 0.033, -0.011); at (-2.317, 1.345, -0.178)
H16: force (0.013, 0.021, -0.021); at (0.460, 0.950, 1.684)
H17: force (-0.008, -0.002, -0.006); at (0.671, -1.429, 2.378)
H18: force (0.000, 0.030, 0.013); at (-0.080, -1.975, 0.812)
H19: force (0.006, -0.002, 0.001); at (-2.130, -0.666, 1.300)
H20: force (0.013, 0.014, -0.011); at (-1.422, -0.097, 2.879)

Bond to hydrogen, length, relaxed length, force on H away from its neighbour:
O1–H10 0.959 0.959 -0.022
C2–H11 1.091 1.091 0.004
C2–H12 1.089 1.089 -0.124
C3–H13 0.956 1.086 6.332
C5–H14 1.088 1.088 -0.009
C5–H15 1.091 1.091 0.008
C7–H16 1.082 1.082 0.010
C8–H17 1.079 1.079 -0.009
C8–H18 1.080 1.080 -0.030
C9–H19 1.080 1.080 -0.005
C9–H20 1.079 1.079 -0.008

# O=C[C@H](Cl)CC1CC1

Energy above the relaxed shape: 0.379 eV

O1: force (-0.006, -0.012, 0.003); at (-1.350, 2.552, -1.452)
C2: force (-0.006, 0.021, 0.007); at (-1.912, 1.966, -0.563)
C3: force (0.012, -0.012, -0.022); at (-1.286, 0.811, 0.194)
Cl4: force (0.009, -0.009, 0.004); at (-1.665, 1.074, 1.927)
C5: force (0.004, 0.014, -0.104); at (0.202, 0.666, -0.041)
C6: force (0.325, 0.259, -6.401); at (0.770, -0.577, 0.583)
C7: force (0.028, 0.011, -0.049); at (0.616, -1.885, -0.142)
C8: force (-0.029, 0.012, -0.075); at (1.967, -1.227, -0.044)
H9: force (0.007, -0.003, -0.001); at (-2.933, 2.235, -0.244)
H10: force (0.006, 0.007, -0.001); at (-1.815, -0.104, -0.080)
H11: force (-0.007, 0.023, -0.006); at (0.353, 0.638, -1.123)
H12: force (-0.005, -0.001, -0.001); at (0.708, 1.560, 0.325)
H13: force (-0.343, -0.289, 6.622); at (0.720, -0.615, 1.532)
H14: force (0.003, -0.007, 0.004); at (0.125, -1.865, -1.105)
H15: force (-0.002, 0.003, 0.006); at (0.441, -2.776, 0.440)
H16: force (0.001, -0.005, 0.027); at (2.703, -1.675, 0.604)
H17: force (0.005, -0.010, -0.013); at (2.365, -0.772, -0.938)

Bond to hydrogen, length, relaxed length, force on H away from its neighbour:
C2–H9 1.103 1.103 -0.008
C3–H10 1.092 1.092 -0.009
C5–H11 1.093 1.093 0.004
C5–H12 1.091 1.091 -0.003
C6–H13 0.951 1.081 6.637
C7–H14 1.081 1.081 -0.005
C7–H15 1.079 1.079 0.001
C8–H16 1.078 1.078 0.019
C8–H17 1.079 1.079 0.008

# C=C(CO/C=C\N)[N+](=O)[O-]

Energy above the relaxed shape: 2.688 eV

C1: force (2.303, -6.378, -0.769); at (-0.525, 1.664, -0.211)
C2: force (-6.550, 2.116, 1.632); at (0.753, 1.129, -0.665)
C3: force (-2.147, 1.191, 0.915); at (1.181, -0.312, -0.911)
O4: force (-1.420, 0.792, -5.425); at (0.286, -1.294, -0.430)
C5: force (1.099, -1.397, 5.339); at (0.055, -1.321, 0.814)
C6: force (-3.626, 0.718, 1.175); at (-1.015, -1.609, 1.529)
N7: force (3.443, 1.708, 2.794); at (-2.359, -1.351, 0.879)
N8: force (1.487, -3.131, -0.904); at (1.645, 2.157, -1.072)
O9: force (-0.090, 1.927, 0.181); at (2.662, 1.607, -1.581)
O10: force (0.574, 1.368, -0.108); at (1.365, 3.312, -0.971)
H11: force (1.845, 1.877, -0.573); at (-1.363, 0.882, 0.079)
H12: force (-0.191, 1.787, 0.114); at (-0.679, 2.680, -0.107)
H13: force (0.736, -0.307, -0.629); at (1.272, -0.477, -1.955)
H14: force (2.815, -0.658, 0.502); at (1.984, -0.363, -0.271)
H15: force (1.720, 0.249, 0.868); at (0.912, -1.467, 1.403)
H16: force (-0.170, 0.769, -3.940); at (-0.974, -1.820, 2.761)
H17: force (-2.657, -2.825, 1.447); at (-2.943, -2.062, 1.074)
H18: force (0.828, 0.192, -2.618); at (-2.295, -1.419, -0.080)

Bond to hydrogen, length, relaxed length, force on H away from its neighbour:
C1–H11 1.182 1.079 -2.690
C1–H12 1.033 1.079 1.798
C3–H13 1.061 1.088 0.730
C3–H14 1.028 1.093 2.544
C5–H15 1.050 1.081 1.856
C6–H16 1.251 1.079 -4.017
N7–H17 0.941 1.005 4.085
N7–H18 0.964 1.009 2.647

# NCCSSCC1CC1

Energy above the relaxed shape: 0.970 eV

N1: force (-0.010, 0.027, -0.028); at (3.182, -0.903, 1.978)
C2: force (0.004, -0.022, 0.020); at (1.725, -0.902, 1.910)
C3: force (-0.013, -0.011, -0.003); at (1.266, -1.133, 0.485)
S4: force (0.010, 0.028, 0.039); at (1.787, 0.179, -0.662)
S5: force (-0.114, -0.047, -0.244); at (0.789, 1.823, 0.000)
C6: force (1.056, -0.265, -3.380); at (-0.751, 1.820, -0.966)
C7: force (0.130, -0.016, -0.440); at (-1.747, 0.762, -0.594)
C8: force (-0.032, -0.037, 0.032); at (-1.731, -0.559, -1.309)
C9: force (-0.016, -0.013, -0.012); at (-2.827, 0.431, -1.588)
H10: force (0.004, -0.002, 0.007); at (3.489, -0.743, 2.927)
H11: force (-0.001, -0.024, 0.017); at (3.542, -0.137, 1.419)
H12: force (-0.001, 0.011, -0.010); at (1.354, -1.727, 2.522)
H13: force (0.003, 0.006, 0.004); at (1.260, 0.018, 2.282)
H14: force (0.013, -0.001, 0.001); at (0.184, -1.233, 0.425)
H15: force (-0.005, 0.002, -0.006); at (1.735, -2.033, 0.083)
H16: force (-1.142, 0.274, 4.191); at (-0.411, 1.731, -2.339)
H17: force (0.055, 0.016, -0.262); at (-1.160, 2.818, -0.786)
H18: force (0.042, 0.056, 0.028); at (-2.028, 0.746, 0.450)
H19: force (-0.008, 0.004, -0.001); at (-1.987, -1.444, -0.745)
H20: force (0.013, 0.023, 0.001); at (-0.974, -0.701, -2.065)
H21: force (0.008, 0.002, 0.033); at (-2.802, 0.949, -2.536)
H22: force (0.002, -0.009, 0.008); at (-3.815, 0.218, -1.210)

Bond to hydrogen, length, relaxed length, force on H away from its neighbour:
N1–H10 1.010 1.010 0.007
N1–H11 1.014 1.014 -0.028
C2–H12 1.092 1.092 -0.014
C2–H13 1.096 1.096 0.005
C3–H14 1.088 1.088 -0.013
C3–H15 1.092 1.092 -0.002
C6–H16 1.417 1.090 -4.351
C6–H17 1.093 1.093 -0.049
C7–H18 1.081 1.081 0.015
C8–H19 1.080 1.080 -0.002
C8–H20 1.079 1.079 0.005
C9–H21 1.081 1.081 -0.028
C9–H22 1.079 1.079 0.003